Conformers (calculated, gas phase, atoms numbered as in the SMILES, hydrogens last, ±0.1 kcal/mol)

COC/C=C\c1cccc(Cl)c1:

conformer: shape, energy above the lowest (kcal/mol)
- 1: C1-O2-C3-C4 -179°; O2-C3-C4-C5 93°; C4-C5-C6-C7 146°, 0.00
- 2: C1-O2-C3-C4 -178°; O2-C3-C4-C5 -95°; C4-C5-C6-C7 37°, 0.31
- 3: C1-O2-C3-C4 -72°; O2-C3-C4-C5 141°; C4-C5-C6-C7 38°, 0.73
- 4: C1-O2-C3-C4 -72°; O2-C3-C4-C5 139°; C4-C5-C6-C7 40°, 0.74

COC/C=C\c1cccc(OC(C)=O)c1:

- 1: C1-O2-C3-C4 -180°; O2-C3-C4-C5 146°; C4-C5-C6-C7 -145°; C9-C10-O11-C12 128°; C10-O11-C12-C13 -179°, 0.00
- 2: C1-O2-C3-C4 -180°; O2-C3-C4-C5 93°; C4-C5-C6-C7 145°; C9-C10-O11-C12 59°; C10-O11-C12-C13 -180°, 0.62
- 3: C1-O2-C3-C4 -73°; O2-C3-C4-C5 140°; C4-C5-C6-C7 -143°; C9-C10-O11-C12 74°; C10-O11-C12-C13 179°, 1.07
- 4: C1-O2-C3-C4 -71°; O2-C3-C4-C5 140°; C4-C5-C6-C7 38°; C9-C10-O11-C12 61°; C10-O11-C12-C13 -179°, 1.23

COC/C=C/c1cccc(S(C)(=O)=O)c1:

- 1: C1-O2-C3-C4 -179°; O2-C3-C4-C5 1°; C4-C5-C6-C7 -168°; C9-C10-S11-C12 -89°, 0.00
- 2: C1-O2-C3-C4 -178°; O2-C3-C4-C5 1°; C4-C5-C6-C7 9°; C9-C10-S11-C12 90°, 0.37
- 3: C1-O2-C3-C4 70°; O2-C3-C4-C5 -122°; C4-C5-C6-C7 17°; C9-C10-S11-C12 -89°, 0.50
- 4: C1-O2-C3-C4 178°; O2-C3-C4-C5 127°; C4-C5-C6-C7 17°; C9-C10-S11-C12 -88°, 0.77